Calculated positions (Å) and forces (kcal/mol/Å, ±0.2), a distorted molecule. Atoms in the order of the SMILES, hydrogens last

# CC/C(=C/N)C1CC1

Energy above the relaxed shape: 120.3 kcal/mol

atom,x (Å),y (Å),z (Å),Fx (kcal/mol/Å),Fy (kcal/mol/Å),Fz (kcal/mol/Å)
C1,-2.305,-0.810,1.014,235.8,-334.6,120.9
C2,-1.218,-1.322,-0.054,76.1,151.1,253.3
C3,-0.344,-0.216,-0.442,36.7,112.3,-26.4
C4,-0.411,0.417,-1.658,19.6,-62.0,-101.5
N5,0.416,1.454,-2.269,-113.8,-49.4,89.8
C6,0.469,0.685,0.521,67.4,-80.6,12.1
C7,2.087,0.748,0.421,-61.4,60.8,101.2
C8,1.373,-0.099,1.551,3.4,7.6,-91.1
H9,-2.700,-1.755,1.391,-29.0,9.4,-9.4
H10,-2.755,-0.229,0.600,-234.4,271.8,-177.4
H11,-1.773,-0.522,1.840,31.0,35.9,40.4
H12,-1.490,-1.729,-0.793,-110.9,-126.7,-236.2
H13,-0.619,-2.023,0.443,21.1,-26.7,22.4
H14,-0.803,-0.216,-2.574,-2.2,28.6,46.6
H15,0.994,1.770,-1.600,67.9,40.2,41.7
H16,0.625,1.395,-3.184,21.1,-8.3,-72.1
H17,0.074,1.570,0.901,-20.6,27.1,10.3
H18,2.604,0.369,-0.353,29.4,-42.2,-58.2
H19,2.646,1.715,0.830,-38.1,-45.8,-20.1
H20,1.472,0.422,2.451,2.7,-5.4,37.1
H21,1.407,-1.220,1.400,-1.7,37.0,16.5

Bond to hydrogen, length, relaxed length, force on H away from its neighbour:
C1–H9 1.091 1.089 -0.9
C1–H10 0.843 1.090 399.3
C1–H11 1.024 1.091 58.8
C2–H12 0.886 1.092 289.1
C2–H13 1.047 1.094 40.6
C4–H14 1.180 1.084 -50.8
N5–H15 0.939 1.009 85.0
N5–H16 0.940 1.007 75.4
C6–H17 1.041 1.085 34.6
C7–H18 1.005 1.080 75.9
C7–H19 1.189 1.082 -62.1
C8–H20 1.045 1.079 29.5
C8–H21 1.132 1.080 -38.9